Vibrations (calculated, isolated molecules, harmonic):

CC[C@H]1CCN[C@H](NC(=O)N[C@H]2CCCCNN2)S1, C12H25N5OS

Vibrational wavenumbers, cm⁻¹: 22, 27, 44, 61, 73, 93, 108, 116, 147, 186, 203, 220, 244, 276, 281, 290, 322, 325, 344, 359, 385, 406, 412, 432, 486, 508, 544, 561, 574, 607, 636, 660, 677, 707, 736, 779, 797, 804, 805, 845, 860, 870, 877, 899, 906, 940, 954, 968, 992, 1018, 1023, 1031, 1057, 1059, 1071, 1087, 1102, 1111, 1129, 1149, 1154, 1187, 1196, 1203, 1229, 1237, 1244, 1258, 1262, 1280, 1290, 1310, 1315, 1324, 1333, 1350, 1376, 1381, 1388, 1391, 1395, 1400, 1403, 1404, 1406, 1417, 1463, 1473, 1474, 1479, 1483, 1488, 1492, 1493, 1501, 1505, 1513, 1517, 1520, 1578, 1755, 2971, 2993, 3003, 3013, 3022, 3034, 3037, 3039, 3040, 3046, 3057, 3058, 3071, 3083, 3088, 3090, 3095, 3096, 3114, 3127, 3445, 3489, 3529, 3534, 3612
Zero-point energy: 245.5 kcal/mol
Entropy at 298.15 K (vibrations below 60 cm^-1 counted as 60): 593.5 J/(mol K)
Rotational constants (GHz): 0.690, 0.168, 0.155

CC[C@H]1CCN[C@H](NC(=O)N[C@@H]2CCCCNN2)S1, C12H25N5OS

Vibrational wavenumbers, cm⁻¹: 16, 28, 39, 48, 86, 90, 100, 128, 133, 148, 165, 182, 229, 245, 254, 283, 303, 319, 344, 363, 378, 399, 419, 435, 437, 481, 496, 515, 570, 585, 652, 663, 691, 699, 761, 778, 791, 800, 806, 832, 852, 887, 895, 911, 933, 945, 951, 973, 1001, 1023, 1040, 1049, 1069, 1087, 1102, 1103, 1122, 1132, 1148, 1148, 1162, 1170, 1200, 1207, 1232, 1236, 1245, 1257, 1265, 1282, 1285, 1310, 1311, 1321, 1331, 1334, 1372, 1376, 1379, 1390, 1391, 1401, 1403, 1404, 1410, 1420, 1453, 1485, 1486, 1490, 1492, 1493, 1497, 1505, 1506, 1510, 1510, 1521, 1522, 1550, 1749, 2966, 2980, 3006, 3015, 3024, 3034, 3034, 3037, 3042, 3046, 3056, 3063, 3067, 3068, 3076, 3087, 3091, 3093, 3112, 3118, 3439, 3502, 3509, 3529, 3633
Zero-point energy: 245.2 kcal/mol
Entropy at 298.15 K (vibrations below 60 cm^-1 counted as 60): 603.5 J/(mol K)
Rotational constants (GHz): 0.587, 0.164, 0.135

CC[C@H]1CCN[C@@H](NC(=O)N[C@H]2CCCCNN2)S1, C12H25N5OS

Vibrational wavenumbers, cm⁻¹: 21, 26, 47, 68, 77, 88, 103, 121, 164, 188, 213, 224, 238, 263, 288, 296, 316, 332, 357, 363, 393, 408, 424, 439, 448, 501, 542, 544, 597, 619, 639, 654, 685, 717, 737, 771, 793, 816, 819, 828, 860, 878, 879, 907, 914, 932, 956, 976, 983, 1010, 1025, 1041, 1047, 1070, 1081, 1081, 1105, 1124, 1142, 1147, 1159, 1170, 1180, 1198, 1203, 1236, 1243, 1255, 1265, 1284, 1285, 1302, 1308, 1319, 1334, 1342, 1369, 1377, 1378, 1392, 1395, 1398, 1402, 1406, 1415, 1423, 1460, 1470, 1476, 1478, 1479, 1480, 1490, 1490, 1495, 1506, 1509, 1510, 1515, 1571, 1761, 2948, 2984, 2997, 3010, 3020, 3022, 3028, 3036, 3039, 3040, 3063, 3063, 3071, 3084, 3084, 3087, 3096, 3114, 3115, 3123, 3495, 3500, 3508, 3534, 3595
Zero-point energy: 245.5 kcal/mol
Entropy at 298.15 K (vibrations below 60 cm^-1 counted as 60): 589.9 J/(mol K)
Rotational constants (GHz): 0.438, 0.258, 0.210